Bond lengths and angles (calculated, isolated molecules, atoms numbered as in the SMILES, hydrogens last):

CCC[C@@H](C)C(C)=O:

bond: length (Å)
C1-C2: 1.521
C2-C3: 1.522
C3-C4: 1.522
C4-C5: 1.532
C4-C6: 1.521
C6-C7: 1.506
C6=O8: 1.212
C1-H9: 1.091
C1-H10: 1.090
C1-H11: 1.089
C2-H12: 1.092
C2-H13: 1.094
C3-H14: 1.094
C3-H15: 1.092
C4-H16: 1.094
C5-H17: 1.089
C5-H18: 1.090
C5-H19: 1.090
C7-H20: 1.091
C7-H21: 1.085
C7-H22: 1.090

angle: value (degrees)
C1-C2-C3: 112.3
C2-C3-C4: 113.4
C3-C4-C5: 111.4
C3-C4-C6: 111.6
C5-C4-C6: 107.5
C4-C6-C7: 116.6
C4-C6-O8: 121.6
C7-C6-O8: 121.8

CC(=O)Nc1cnsc1:

bond: length (Å)
C1-C2: 1.508
C2=O3: 1.215
C2-N4: 1.370
N4-C5: 1.397
C5:C6: 1.421
C6:N7: 1.316
N7:S8: 1.642
S8:C9: 1.700
C9:C5: 1.372
C1-H10: 1.085
C1-H11: 1.089
C1-H12: 1.088
N4-H13: 1.004
C6-H14: 1.082
C9-H15: 1.074

angle: value (degrees)
C1-C2-O3: 122.8
C1-C2-N4: 114.7
O3-C2-N4: 122.6
C2-N4-C5: 125.4
N4-C5-C6: 121.6
N4-C5-C9: 128.0
C6-C5-C9: 110.4
C5-C6-N7: 116.4
C6-N7-S8: 108.9
N7-S8-C9: 96.1
S8-C9-C5: 108.2

c1ccc2c(OC[C@@H]3CC[C@@H]4CCCC[C@@H]4C3)coc2c1:

bond: length (Å)
C1:C2: 1.404
C2:C3: 1.386
C3:C4: 1.396
C4:C5: 1.439
C5-O6: 1.348
O6-C7: 1.426
C7-C8: 1.518
C8-C9: 1.536
C9-C10: 1.539
C10-C11: 1.527
C11-C12: 1.529
C12-C13: 1.523
C13-C14: 1.523
C14-C15: 1.522
C15-C16: 1.530
C16-C17: 1.542
C5:C18: 1.358
C18:O19: 1.381
O19:C20: 1.359
C20:C21: 1.386
C21:C1: 1.388
C20:C4: 1.394
C17-C8: 1.522
C16-C11: 1.542
C1-H22: 1.081
C2-H23: 1.080
C3-H24: 1.080
C7-H25: 1.090
C7-H26: 1.095
C8-H27: 1.093
C9-H28: 1.094
C9-H29: 1.092
C10-H30: 1.092
C10-H31: 1.091
C11-H32: 1.095
C12-H33: 1.095
C12-H34: 1.092
C13-H35: 1.091
C13-H36: 1.094
C14-H37: 1.094
C14-H38: 1.091
C15-H39: 1.095
C15-H40: 1.092
C16-H41: 1.095
C17-H42: 1.090
C17-H43: 1.096
C18-H44: 1.074
C21-H45: 1.080

angle: value (degrees)
C2-C1-C21: 121.5
C1-C2-C3: 121.2
C2-C3-C4: 117.8
C3-C4-C5: 135.0
C3-C4-C20: 119.9
C5-C4-C20: 105.0
C4-C5-O6: 122.1
C4-C5-C18: 106.6
O6-C5-C18: 131.3
C5-O6-C7: 115.3
O6-C7-C8: 113.1
C7-C8-C9: 109.3
C7-C8-C17: 111.8
C9-C8-C17: 110.0

c1ccc2c(OC[C@@H]3CC[C@H]4CCCC[C@@H]4C3)coc2c1:

bond: length (Å)
C1:C2: 1.404
C2:C3: 1.386
C3:C4: 1.396
C4:C5: 1.438
C5-O6: 1.347
O6-C7: 1.423
C7-C8: 1.511
C8-C9: 1.527
C9-C10: 1.524
C10-C11: 1.524
C11-C12: 1.525
C12-C13: 1.525
C13-C14: 1.525
C14-C15: 1.525
C15-C16: 1.525
C16-C17: 1.524
C5:C18: 1.358
C18:O19: 1.380
O19:C20: 1.360
C20:C21: 1.386
C21:C1: 1.388
C20:C4: 1.395
C17-C8: 1.525
C16-C11: 1.530
C1-H22: 1.081
C2-H23: 1.081
C3-H24: 1.080
C7-H25: 1.096
C7-H26: 1.097
C8-H27: 1.096
C9-H28: 1.092
C9-H29: 1.096
C10-H30: 1.095
C10-H31: 1.092
C11-H32: 1.100
C12-H33: 1.093
C12-H34: 1.096
C13-H35: 1.094
C13-H36: 1.091
C14-H37: 1.091
C14-H38: 1.094
C15-H39: 1.096
C15-H40: 1.092
C16-H41: 1.099
C17-H42: 1.091
C17-H43: 1.097
C18-H44: 1.073
C21-H45: 1.080

angle: value (degrees)
C2-C1-C21: 121.6
C1-C2-C3: 121.2
C2-C3-C4: 117.8
C3-C4-C5: 135.2
C3-C4-C20: 119.9
C5-C4-C20: 104.9
C4-C5-O6: 122.8
C4-C5-C18: 106.7
O6-C5-C18: 130.4
C5-O6-C7: 114.0
O6-C7-C8: 109.1
C7-C8-C9: 109.6
C7-C8-C17: 111.7
C9-C8-C17: 110.4

C[C@@]1(CCO)NC[C@@H]2SCC[C@H]2O1:

bond: length (Å)
C1-C2: 1.515
C2-C3: 1.533
C3-C4: 1.524
C4-O5: 1.414
C2-N6: 1.461
N6-C7: 1.471
C7-C8: 1.516
C8-S9: 1.807
S9-C10: 1.844
C10-C11: 1.532
C11-C12: 1.511
C12-O13: 1.409
O13-C2: 1.447
C12-C8: 1.518
C1-H14: 1.088
C1-H15: 1.087
C1-H16: 1.089
C3-H17: 1.090
C3-H18: 1.091
C4-H19: 1.095
C4-H20: 1.089
O5-H21: 0.968
N6-H22: 1.013
C7-H23: 1.089
C7-H24: 1.091
C8-H25: 1.093
C10-H26: 1.086
C10-H27: 1.087
C11-H28: 1.089
C11-H29: 1.090
C12-H30: 1.097

angle: value (degrees)
C1-C2-C3: 111.8
C1-C2-N6: 108.2
C1-C2-O13: 104.0
C3-C2-N6: 110.4
C3-C2-O13: 109.5
N6-C2-O13: 112.8
C2-C3-C4: 114.7
C3-C4-O5: 112.9
C2-N6-C7: 115.4
N6-C7-C8: 108.7
C7-C8-S9: 117.7
C7-C8-C12: 108.1
S9-C8-C12: 103.8
C8-S9-C10: 92.8

C[C@@]1(CCO)NC[C@H]2SCC[C@@H]2O1:

bond: length (Å)
C1-C2: 1.522
C2-C3: 1.526
C3-C4: 1.522
C4-O5: 1.413
C2-N6: 1.446
N6-C7: 1.466
C7-C8: 1.518
C8-S9: 1.808
S9-C10: 1.844
C10-C11: 1.532
C11-C12: 1.511
C12-O13: 1.411
O13-C2: 1.463
C12-C8: 1.518
C1-H14: 1.087
C1-H15: 1.088
C1-H16: 1.088
C3-H17: 1.091
C3-H18: 1.091
C4-H19: 1.097
C4-H20: 1.089
O5-H21: 0.963
N6-H22: 1.012
C7-H23: 1.091
C7-H24: 1.088
C8-H25: 1.094
C10-H26: 1.087
C10-H27: 1.086
C11-H28: 1.089
C11-H29: 1.091
C12-H30: 1.097

angle: value (degrees)
C1-C2-C3: 109.7
C1-C2-N6: 110.1
C1-C2-O13: 109.4
C3-C2-N6: 109.7
C3-C2-O13: 105.0
N6-C2-O13: 112.9
C2-C3-C4: 115.8
C3-C4-O5: 113.2
C2-N6-C7: 115.6
N6-C7-C8: 108.9
C7-C8-S9: 117.8
C7-C8-C12: 108.3
S9-C8-C12: 103.6
C8-S9-C10: 92.8